**Conformers of CSC[C@H](N=O)B(O)O, computed (isolated molecules, atoms numbered as in the SMILES, hydrogens last, ±0.4 kJ/mol)**

conformer: shape | relative energy (kJ/mol)
1: C1-S2-C3-C4 -170°; S2-C3-C4-N5 -167°; C3-C4-N5-O6 -7°; C3-C4-B7-O8 151°; C4-B7-O8-H16 -3°; hydrogen bond O8-H···N5 2.28 Å | 0.00
2: C1-S2-C3-C4 -169°; S2-C3-C4-N5 -162°; C3-C4-N5-O6 -17°; C3-C4-B7-O8 -36°; C4-B7-O8-H16 -2° | 1.38
3: C1-S2-C3-C4 -170°; S2-C3-C4-N5 -179°; C3-C4-N5-O6 139°; C3-C4-B7-O8 -130°; C4-B7-O8-H16 180° | 24.18